Calculated enthalpies of isomers (gas phase, 298.15 K)

**C10H8O2 (±0.02 eV)**

| isomer | enthalpy above the lowest of these (eV) |
| --- | --- |
| CC#Cc1ccc(C(=O)O)cc1 | 0.000 |
| C#CCc1ccc(C(=O)O)cc1 | 0.310 |

**C7H7NS (±0.008 eV)**

| isomer | enthalpy above the lowest of these (eV) |
| --- | --- |
| N=C/C=C\c1cccs1 | 0.159 |
| N=C/C=C/c1cccs1 | 0.000 |

**C13H11F3O2 (±0.03 eV)**

| isomer | enthalpy above the lowest of these (eV) |
| --- | --- |
| C=CO[C@H](/C=C/C=O)c1ccc(C(F)(F)F)cc1 | 1.246 |
| C=C(C)C(=O)CC(=O)c1ccc(C(F)(F)F)cc1 | 0.000 |
| C#CC[C@H](OC(C)=O)c1ccc(C(F)(F)F)cc1 | 0.809 |

**C13H12 (±0.01 eV)**

| isomer | enthalpy above the lowest of these (eV) |
| --- | --- |
| C#CC/C=C/c1cccc(C=C)c1 | 0.000 |
| C#CC/C=C\c1cccc(C=C)c1 | 0.055 |

**C11H12O (±0.01 eV)**

| isomer | enthalpy above the lowest of these (eV) |
| --- | --- |
| CC#C[C@H]1CC[C@@H]1c1ccco1 | 0.000 |
| CC#C[C@H]1CC[C@H]1c1ccco1 | 0.069 |

**C4H8FN (±0.007 eV)**

| isomer | enthalpy above the lowest of these (eV) |
| --- | --- |
| N[C@H]1CC[C@@H]1F | 0.000 |
| N[C@H]1CC[C@H]1F | 0.060 |

**C11H20F2N2O3S (±0.013 eV)**

| isomer | enthalpy above the lowest of these (eV) |
| --- | --- |
| NS(=O)(=O)[C@H]1COC[C@H](C(F)F)C[C@@H]2CCNC[C@@H]21 | 0.105 |
| NS(=O)(=O)[C@H]1COC[C@H](C(F)F)C[C@@H]2CCNC[C@H]21 | 0.000 |
| NS(=O)(=O)[C@H]1COC[C@@H](C(F)F)C[C@H]2CCNC[C@H]21 | 0.043 |
| NS(=O)(=O)[C@H]1COC[C@H](C(F)F)C[C@H]2CCNC[C@@H]21 | 0.190 |

**C9H18N2OSi (±0.02 eV)**

| isomer | enthalpy above the lowest of these (eV) |
| --- | --- |
| CO/C(CCC#N)=N/C[Si](C)(C)C | 0.611 |
| C=C[C@H](N/C=C\C(N)=O)[Si](C)(C)C | 0.130 |
| CC(=O)CC[C@](N)(C#N)[Si](C)(C)C | 0.000 |
| CO/C(C[Si](C)(C)C)=N/CCC#N | 0.352 |
| C=C[C@H](N/C=C/[Si](C)(C)C)C(N)=O | 0.342 |